## Calculated isomers (isolated molecules, 298.15 K)

### C10H9Br (±0.5 kcal/mol)

| isomer | relative enthalpy (kcal/mol) |
| --- | --- |
| BrC1=C[C@@H]1Cc1ccccc1 | 10.3 |
| Br[C@@H]1C=C1Cc1ccccc1 | 1.9 |
| Br[C@@H]1[C@@H]2[C@@H](c3ccccc3)[C@H]12 | 0.0 |

### C10H10ClNO2 (±0.2 kcal/mol)

| isomer | relative enthalpy (kcal/mol) |
| --- | --- |
| O=C(Cc1ccc(Cl)cc1)/N=C\CO | 0.8 |
| O=C(Cc1ccc(Cl)cc1)/N=C/CO | 0.0 |